## Calculated isomers (gas phase, 298.15 K)

### C17H15BrN2O (±4 kJ/mol)

isomer: relative enthalpy (kJ/mol)
- COc1cnccc1[C@@H](Br)Nc1cccc2ccccc12: 0
- O[C@@H](c1cc(Br)ccn1)[C@@H]1C[C@@H]1C#C[C@@H]1Cc2c[nH]cc21: 406

### C7H10O2 (±0.8 kJ/mol)

- C=C[C@@H]1C[C@@H]1CC(=O)O: 0
- C=C[C@@H]1C[C@H]1CC(=O)O: 0

### C11H19NOS (±1 kJ/mol)

- C#C[C@@H]1CCCC[C@H]1SCNCCO: 0
- C#C[C@@H]1CCCC[C@@H]1SCNCCO: 2

### C9H16N2O4S2 (±1.1 kJ/mol)

- CC(=O)N[C@@H]1CSC[C@H](C(N)=O)[C@H]1S(C)(=O)=O: 0
- CC(=O)N[C@@H]1CSC[C@H](C(N)=O)[C@@H]1S(C)(=O)=O: 1
- CC(=O)N[C@@H]1CSC[C@@H](C(N)=O)[C@H]1S(C)(=O)=O: 3
- CC(=O)N[C@@H]1CSC[C@@H](C(N)=O)[C@@H]1S(C)(=O)=O: 5

### C14H16O (±1 kJ/mol)

- C#C[C@@H]1CCC[C@@H](Cc2ccccc2)O1: 0
- C#C[C@@H]1CCC[C@H](Cc2ccccc2)O1: 2

### C5H6BrF3 (±0.8 kJ/mol)

- FC(F)(F)C/C=C/CBr: 0
- FC(F)(F)C/C=C\CBr: 5

### C16H20 (±1.1 kJ/mol)

- C(=C\C1CCCCC1)/c1cccc2c1CC2: 0
- C(=C/C1CCCCC1)/c1cccc2c1CC2: 19

### C6H9NO5S (±1 kJ/mol)

- CS(=O)(=O)[C@@H]1C[C@@H](C(N)=O)C(=O)O1: 0
- CS(=O)(=O)[C@@H]1C[C@H](C(N)=O)C(=O)O1: 8